Electron affinities of radicals, calculated (isolated molecules, 298.15 K, machine-learned potential, ±0.03 eV)

radical: anion; electron affinity (eV)
- COC(=O)[C](C(=O)O)c1nncc(NO)c1N: COC(=O)[C-](C(=O)O)c1nncc(NO)c1N; 3.258
- COC(=O)C(C([O])=O)c1nncc(NO)c1N: COC(=O)C(C(=O)[O-])c1nncc(NO)c1N; 4.294
- COC(=O)C(C(=O)O)c1nncc([N]O)c1N: COC(=O)C(C(=O)O)c1nncc([N-]O)c1N; 2.780
- COC(=O)C(C(=O)O)c1nncc(N[O])c1N: COC(=O)C(C(=O)O)c1nncc(N[O-])c1N; 2.330
- COC(=O)C(C(=O)O)c1nncc(NO)c1[NH]: COC(=O)C(C(=O)O)c1nncc(NO)c1[NH-]; 3.178
- COC(=O)C(C(=O)c1ncnc2cnccc12)S([NH])(=O)=O: COC(=O)C(C(=O)c1ncnc2cnccc12)S([NH-])(=O)=O; 4.029
- COC(=O)[C](C(C)=O)C(=O)N(c1cc2ncccc2cn1)C(F)F: COC(=O)[C-](C(C)=O)C(=O)N(c1cc2ncccc2cn1)C(F)F; 3.228
- [CH2]C(=O)C(C(=O)OC)C(=O)N(c1cc2ncccc2cn1)C(F)F: [CH2-]C(=O)C(C(=O)OC)C(=O)N(c1cc2ncccc2cn1)C(F)F; 2.619
- COC(=O)[C](C(C)=O)C(Oc1cccnn1)C(=O)O: COC(=O)[C-](C(C)=O)C(Oc1cccnn1)C(=O)O; 3.638
- COC(=O)C([C](Oc1cccnn1)C(=O)O)C(C)=O: COC(=O)C(C(C)=O)[C-](Oc1cccnn1)C(=O)O; 2.324
- COC(=O)C(C(C)=O)C(Oc1cccnn1)C([O])=O: COC(=O)C(C(C)=O)C(Oc1cccnn1)C(=O)[O-]; 4.233
- COC(=O)[C](C(C)=O)c1cc(Oc2nnon2)cc(N)c1F: COC(=O)[C-](C(C)=O)c1cc(Oc2nnon2)cc(N)c1F; 3.109
- [CH2]C(=O)C(C(=O)OC)c1cc(Oc2nnon2)cc(N)c1F: [CH2-]C(=O)C(C(=O)OC)c1cc(Oc2nnon2)cc(N)c1F; 2.603
- COC(=O)C(C(C)=O)c1cc(Oc2nnon2)cc([NH])c1F: COC(=O)C(C(C)=O)c1cc(Oc2nnon2)cc([NH-])c1F; 2.655
- COC(=O)[C](C(O)CO)N(C(=O)c1nn[nH]n1)c1cnon1: COC(=O)[C-](C(O)CO)N(C(=O)c1nn[nH]n1)c1cnon1; 2.986
- COC(=O)C(C([O])CO)N(C(=O)c1nn[nH]n1)c1cnon1: COC(=O)C(C([O-])CO)N(C(=O)c1nn[nH]n1)c1cnon1; 3.165
- COC(=O)C(C(O)C[O])N(C(=O)c1nn[nH]n1)c1cnon1: COC(=O)C(C(O)C[O-])N(C(=O)c1nn[nH]n1)c1cnon1; 3.131
- COC(=O)C(C(O)CO)N(C(=O)C1=N[N]N=N1)c1cnon1: COC(=O)C(C(O)CO)N(C(=O)c1nn[n-]n1)c1cnon1; 5.151